**Interaction energies (calculated, isolated molecules, molecules kept rigid in the shapes that they have in contact, zero with the same shapes far apart, ±0.4 kJ/mol)**

**Cl/C=C/Cl and NC=O, Cl···H**

| distance (Å) | interaction energy (kJ/mol) |
| --- | --- |
| 2.18 | -8.0 |
| 2.38 | -20.3 |
| 2.58 | -22.9 |
| 2.78 | -21.5 |
| 2.98 | -18.7 |
| 3.28 | -14.2 |
| 3.58 | -10.5 |
| 4.08 | -6.4 |
| 4.58 | -4.0 |
| 5.58 | -1.8 |
| 6.58 | -0.9 |
| 8.58 | -0.3 |

**C/C=C/SC and c1ccoc1, S···C**

| distance (Å) | interaction energy (kJ/mol) |
| --- | --- |
| 3.35 | -7.2 |
| 3.55 | -14.1 |
| 3.75 | -15.7 |
| 3.95 | -14.8 |
| 4.15 | -13.0 |
| 4.45 | -9.9 |
| 4.75 | -7.4 |
| 5.25 | -4.5 |
| 5.75 | -2.8 |
| 6.75 | -1.2 |
| 7.75 | -0.6 |
| 9.75 | -0.2 |

**CP and c1ccc2[nH]ccc2c1, P···C**

| distance (Å) | interaction energy (kJ/mol) |
| --- | --- |
| 3.21 | -8.3 |
| 3.41 | -16.3 |
| 3.61 | -18.1 |
| 3.81 | -17.1 |
| 4.01 | -14.9 |
| 4.31 | -11.5 |
| 4.61 | -8.5 |
| 5.11 | -5.1 |
| 5.61 | -3.1 |
| 6.61 | -1.3 |
| 7.61 | -0.7 |
| 9.61 | -0.2 |

**C[C@@](N)(O)CO and N#Cc1ccccc1, H···N**

| distance (Å) | interaction energy (kJ/mol) |
| --- | --- |
| 1.61 | -11.4 |
| 1.81 | -24.4 |
| 2.01 | -27.3 |
| 2.21 | -25.7 |
| 2.41 | -22.6 |
| 2.71 | -17.8 |
| 3.01 | -13.8 |
| 3.51 | -9.2 |
| 4.01 | -6.4 |
| 5.01 | -3.4 |
| 6.01 | -2.1 |
| 8.01 | -1.1 |